Reaction enthalpies from bond strengths (calculated, isolated molecules, 298.15 K, bond dissociation enthalpies in kcal/mol, from a machine-learned potential, ±0.6 kcal/mol)

COC(=O)c1cocc1C(C)=O + bromine (BrBr) → COC(=O)c1cocc1Br + CC(=O)Br; broken C-C in COC(=O)c1cocc1C(C)=O 103.4, Br-Br in bromine (BrBr) 46.0; formed C-Br in COC(=O)c1cocc1Br 85.4, C-Br in CC(=O)Br 69.3; ΔH 149.4 - 154.7 = -5.3 kcal/mol

COC(=O)c1cocc1C(N)=O + chlorine (ClCl) → COC(=O)c1coc(Cl)c1C(N)=O + hydrogen chloride (Cl); broken C-H in COC(=O)c1cocc1C(N)=O 122.3, Cl-Cl in chlorine (ClCl) 57.8; formed C-Cl in COC(=O)c1coc(Cl)c1C(N)=O 100.5, H-Cl in hydrogen chloride (Cl) 103.0; ΔH 180.1 - 203.5 = -23.4 kcal/mol

COC(=O)c1cocc1C1CC1 + hydrogen ([H][H]) → c1cc(C2CC2)co1 + methyl formate (COC=O); broken C-C in COC(=O)c1cocc1C1CC1 114.5, H-H in hydrogen ([H][H]) 104.1; formed C-H in c1cc(C2CC2)co1 119.6, C-H in methyl formate (COC=O) 99.4; ΔH 218.6 - 219.0 = -0.4 kcal/mol

COC(=O)c1cocc1S + hydrogen chloride (Cl) → COC(=O)c1cocc1Cl + hydrogen sulfide (S); broken C-S in COC(=O)c1cocc1S 95.7, Cl-H in hydrogen chloride (Cl) 103.0; formed C-Cl in COC(=O)c1cocc1Cl 99.7, S-H in hydrogen sulfide (S) 90.9; ΔH 198.7 - 190.6 = 8.1 kcal/mol

COC(=O)c1cocc1S(C)(=O)=O + hydrogen bromide (Br) → bromomethane (CBr) + CS(=O)(=O)c1cocc1C(=O)O; broken C-O in COC(=O)c1cocc1S(C)(=O)=O 90.3, Br-H in hydrogen bromide (Br) 87.2; formed C-Br in bromomethane (CBr) 70.2, O-H in CS(=O)(=O)c1cocc1C(=O)O 111.8; ΔH 177.5 - 182.0 = -4.5 kcal/mol